**Effects of one substituent, computed (isolated molecules, 298.15 K, ±0.02 eV)**

Bond dissociation enthalpy:

substituent: molecule; product; bond dissociation enthalpy (eV)
- formyl: CS(=O)(=O)N1CCC(C=O)CC1=O; CS(=O)(=O)N1[CH]CC(C=O)CC1=O + [H]; 4.042
- carboxy: CS(=O)(=O)N1CCC(C(=O)O)CC1=O; CS(=O)(=O)N1[CH]CC(C(=O)O)CC1=O + [H]; 4.057
- methoxycarbonyl: COC(=O)C1CCN(S(C)(=O)=O)C(=O)C1; COC(=O)C1C[CH]N(S(C)(=O)=O)C(=O)C1 + [H]; 4.058
- vinyl: C=CC1CCN(S(C)(=O)=O)C(=O)C1; C=CC1C[CH]N(S(C)(=O)=O)C(=O)C1 + [H]; 4.064
- acetyl: CC(=O)C1CCN(S(C)(=O)=O)C(=O)C1; CC(=O)C1C[CH]N(S(C)(=O)=O)C(=O)C1 + [H]; 4.068
- acetamido: CC(=O)NC1CCN(S(C)(=O)=O)C(=O)C1; CC(=O)NC1C[CH]N(S(C)(=O)=O)C(=O)C1 + [H]; 4.071
- mercapto: CS(=O)(=O)N1CCC(S)CC1=O; CS(=O)(=O)N1[CH]CC(S)CC1=O + [H]; 4.072
- carbamoyl: CS(=O)(=O)N1CCC(C(N)=O)CC1=O; CS(=O)(=O)N1[CH]CC(C(N)=O)CC1=O + [H]; 4.072
- cyclopropyl: CS(=O)(=O)N1CCC(C2CC2)CC1=O; CS(=O)(=O)N1[CH]CC(C2CC2)CC1=O + [H]; 4.073
- isopropyl: CC(C)C1CCN(S(C)(=O)=O)C(=O)C1; CC(C)C1C[CH]N(S(C)(=O)=O)C(=O)C1 + [H]; 4.074
- ethyl: CCC1CCN(S(C)(=O)=O)C(=O)C1; CCC1C[CH]N(S(C)(=O)=O)C(=O)C1 + [H]; 4.076
- aminomethyl: CS(=O)(=O)N1CCC(CN)CC1=O; CS(=O)(=O)N1[CH]CC(CN)CC1=O + [H]; 4.077
- nitro: CS(=O)(=O)N1CCC([N+](=O)[O-])CC1=O; CS(=O)(=O)N1[CH]CC([N+](=O)[O-])CC1=O + [H]; 4.077
- benzyl: CS(=O)(=O)N1CCC(Cc2ccccc2)CC1=O; CS(=O)(=O)N1[CH]CC(Cc2ccccc2)CC1=O + [H]; 4.077
- methyl: CC1CCN(S(C)(=O)=O)C(=O)C1; CC1C[CH]N(S(C)(=O)=O)C(=O)C1 + [H]; 4.078
- methylthio: CSC1CCN(S(C)(=O)=O)C(=O)C1; CSC1C[CH]N(S(C)(=O)=O)C(=O)C1 + [H]; 4.079
- H: CS(=O)(=O)N1CCCCC1=O; CS(=O)(=O)N1[CH]CCCC1=O + [H]; 4.080
- bromo: CS(=O)(=O)N1CCC(Br)CC1=O; CS(=O)(=O)N1[CH]CC(Br)CC1=O + [H]; 4.080
- cyano: CS(=O)(=O)N1CCC(C#N)CC1=O; CS(=O)(=O)N1[CH]CC(C#N)CC1=O + [H]; 4.083
- dimethylamino: CN(C)C1CCN(S(C)(=O)=O)C(=O)C1; CN(C)C1C[CH]N(S(C)(=O)=O)C(=O)C1 + [H]; 4.084
- methylsulfonyl: CS(=O)(=O)C1CCN(S(C)(=O)=O)C(=O)C1; CS(=O)(=O)C1C[CH]N(S(C)(=O)=O)C(=O)C1 + [H]; 4.085
- chloro: CS(=O)(=O)N1CCC(Cl)CC1=O; CS(=O)(=O)N1[CH]CC(Cl)CC1=O + [H]; 4.085
- phenyl: CS(=O)(=O)N1CCC(c2ccccc2)CC1=O; CS(=O)(=O)N1[CH]CC(c2ccccc2)CC1=O + [H]; 4.086
- trifluoromethyl: CS(=O)(=O)N1CCC(C(F)(F)F)CC1=O; CS(=O)(=O)N1[CH]CC(C(F)(F)F)CC1=O + [H]; 4.086
- tert-butyl: CC(C)(C)C1CCN(S(C)(=O)=O)C(=O)C1; CC(C)(C)C1C[CH]N(S(C)(=O)=O)C(=O)C1 + [H]; 4.089
- methoxy: COC1CCN(S(C)(=O)=O)C(=O)C1; COC1C[CH]N(S(C)(=O)=O)C(=O)C1 + [H]; 4.089
- ethynyl: C#CC1CCN(S(C)(=O)=O)C(=O)C1; C#CC1C[CH]N(S(C)(=O)=O)C(=O)C1 + [H]; 4.092
- hydroxy: CS(=O)(=O)N1CCC(O)CC1=O; CS(=O)(=O)N1[CH]CC(O)CC1=O + [H]; 4.095
- acetoxy: CC(=O)OC1CCN(S(C)(=O)=O)C(=O)C1; CC(=O)OC1C[CH]N(S(C)(=O)=O)C(=O)C1 + [H]; 4.098
- hydroxymethyl: CS(=O)(=O)N1CCC(CO)CC1=O; CS(=O)(=O)N1[CH]CC(CO)CC1=O + [H]; 4.099
- fluoro: CS(=O)(=O)N1CCC(F)CC1=O; CS(=O)(=O)N1[CH]CC(F)CC1=O + [H]; 4.099
- amino: CS(=O)(=O)N1CCC(N)CC1=O; CS(=O)(=O)N1[CH]CC(N)CC1=O + [H]; 4.107

Deprotonation enthalpy:

substituent: molecule; product; deprotonation enthalpy (eV)
- nitro: CN(C)COC[N+](=O)[O-]; CN(C)CO[CH-][N+](=O)[O-]; 15.393
- formyl: CN(C)COCC=O; CN(C)CO[CH-]C=O; 15.735
- acetyl: CC(=O)COCN(C)C; CC(=O)[CH-]OCN(C)C; 15.855
- methylsulfonyl: CN(C)COCS(C)(=O)=O; CN(C)CO[CH-]S(C)(=O)=O; 15.901
- carboxy: CN(C)COCC(=O)O; CN(C)CO[CH-]C(=O)O; 15.941
- methoxycarbonyl: COC(=O)COCN(C)C; COC(=O)[CH-]OCN(C)C; 16.005
- cyano: CN(C)COCC#N; CN(C)CO[CH-]C#N; 16.148
- carbamoyl: CN(C)COCC(N)=O; CN(C)CO[CH-]C(N)=O; 16.231

Loss of hydrogen bromide:

substituent: molecule; product; reaction enthalpy (eV)
- formyl: N#Cc1ccc(CCC(Br)C=O)cc1; N#Cc1ccc(CC=CC=O)cc1 + Br; 0.599
- carbamoyl: N#Cc1ccc(CCC(Br)C(N)=O)cc1; N#Cc1ccc(CC=CC(N)=O)cc1 + Br; 0.669
- trifluoromethyl: N#Cc1ccc(CCC(Br)C(F)(F)F)cc1; N#Cc1ccc(CC=CC(F)(F)F)cc1 + Br; 0.682
- dimethylphosphino: CP(C)C(Br)CCc1ccc(C#N)cc1; CP(C)C=CCc1ccc(C#N)cc1 + Br; 0.772
- H: N#Cc1ccc(CCCBr)cc1; C=CCc1ccc(C#N)cc1 + Br; 0.782
- amino: N#Cc1ccc(CCC(N)Br)cc1; N#Cc1ccc(CC=CN)cc1 + Br; 0.785
- dimethylamino: CN(C)C(Br)CCc1ccc(C#N)cc1; CN(C)C=CCc1ccc(C#N)cc1 + Br; 0.868